## Calculated bond dissociation enthalpies (isolated molecules, 298.15 K, some bonds left out, machine-learned potential, ±0.02 eV)

### C=CCCC(C)Cc1ccccc1

{"bond": "C-C", "radicals_formed": "[CH2]C=C + [CH2]C(C)Cc1ccccc1", "bond_dissociation_enthalpy_ev": 3.247}
{"bond": "C-C", "radicals_formed": "C=CCC[CH]C + [CH2]c1ccccc1", "bond_dissociation_enthalpy_ev": 3.312}
{"bond": "C-H", "radicals_formed": "C=C[CH]CC(C)Cc1ccccc1 + [H]", "bond_dissociation_enthalpy_ev": 3.690}
{"bond": "C-H", "radicals_formed": "C=CCCC(C)[CH]c1ccccc1 + [H]", "bond_dissociation_enthalpy_ev": 3.801}
{"bond": "C-C", "radicals_formed": "[CH2]CC=C + C[CH]Cc1ccccc1", "bond_dissociation_enthalpy_ev": 3.849}
{"bond": "C-C", "radicals_formed": "C=CCC[CH]Cc1ccccc1 + [CH3]", "bond_dissociation_enthalpy_ev": 3.860}
{"bond": "C-H", "radicals_formed": "C=CCC[C](C)Cc1ccccc1 + [H]", "bond_dissociation_enthalpy_ev": 4.208}
{"bond": "C-H", "radicals_formed": "C=CC[CH]C(C)Cc1ccccc1 + [H]", "bond_dissociation_enthalpy_ev": 4.291}
{"bond": "C-C", "radicals_formed": "[CH]=C + [CH2]CC(C)Cc1ccccc1", "bond_dissociation_enthalpy_ev": 4.348}
{"bond": "C-H", "radicals_formed": "[CH2]C(CCC=C)Cc1ccccc1 + [H]", "bond_dissociation_enthalpy_ev": 4.422}
{"bond": "C-C", "radicals_formed": "[CH2]C(C)CCC=C + [c]1ccccc1", "bond_dissociation_enthalpy_ev": 4.485}
{"bond": "C-H", "radicals_formed": "C=[C]CCC(C)Cc1ccccc1 + [H]", "bond_dissociation_enthalpy_ev": 4.669}
{"bond": "C-H", "radicals_formed": "[CH]=CCCC(C)Cc1ccccc1 + [H]", "bond_dissociation_enthalpy_ev": 4.818}
{"bond": "C-H", "radicals_formed": "C=CCCC(C)Cc1c[c]ccc1 + [H]", "bond_dissociation_enthalpy_ev": 4.872}
{"bond": "C-H", "radicals_formed": "C=CCCC(C)Cc1[c]cccc1 + [H]", "bond_dissociation_enthalpy_ev": 4.879}
{"bond": "C-H", "radicals_formed": "C=CCCC(C)Cc1cc[c]cc1 + [H]", "bond_dissociation_enthalpy_ev": 4.893}

### O=[N+]([O-])C1NCCCO1

{"bond": "C-N", "radicals_formed": "O=[N+][O-] + [CH]1NCCCO1", "bond_dissociation_enthalpy_ev": 2.416}
{"bond": "C-H", "radicals_formed": "O=[N+]([O-])C1N[CH]CCO1 + [H]", "bond_dissociation_enthalpy_ev": 3.938}
{"bond": "C-H", "radicals_formed": "O=[N+]([O-])C1NCC[CH]O1 + [H]", "bond_dissociation_enthalpy_ev": 4.207}
{"bond": "C-H", "radicals_formed": "O=[N+]([O-])C1NC[CH]CO1 + [H]", "bond_dissociation_enthalpy_ev": 4.283}

### O=C(CC(F)(F)F)CC(F)(F)F

{"bond": "C-C", "radicals_formed": "O=[C]CC(F)(F)F + [CH2]C(F)(F)F", "bond_dissociation_enthalpy_ev": 3.606}
{"bond": "C-C", "radicals_formed": "[CH2]C(=O)CC(F)(F)F + F[C](F)F", "bond_dissociation_enthalpy_ev": 3.926}
{"bond": "C-H", "radicals_formed": "O=C([CH]C(F)(F)F)CC(F)(F)F + [H]", "bond_dissociation_enthalpy_ev": 4.262}
{"bond": "C-F", "radicals_formed": "O=C(C[C](F)F)CC(F)(F)F + [F]", "bond_dissociation_enthalpy_ev": 5.471}

### CC(=O)NCCc1cccc(Br)c1

{"bond": "C-C", "radicals_formed": "[CH2]NC(C)=O + [CH2]c1cccc(Br)c1", "bond_dissociation_enthalpy_ev": 3.158}
{"bond": "C-Br", "radicals_formed": "CC(=O)NCCc1c[c]ccc1 + [Br]", "bond_dissociation_enthalpy_ev": 3.568}
{"bond": "C-C", "radicals_formed": "[CH3] + O=[C]NCCc1cccc(Br)c1", "bond_dissociation_enthalpy_ev": 3.853}
{"bond": "C-H", "radicals_formed": "CC(=O)NC[CH]c1cccc(Br)c1 + [H]", "bond_dissociation_enthalpy_ev": 3.936}
{"bond": "C-H", "radicals_formed": "CC(=O)N[CH]Cc1cccc(Br)c1 + [H]", "bond_dissociation_enthalpy_ev": 4.076}
{"bond": "C-N", "radicals_formed": "CC([NH])=O + [CH2]Cc1cccc(Br)c1", "bond_dissociation_enthalpy_ev": 4.227}
{"bond": "C-N", "radicals_formed": "C[C]=O + [NH]CCc1cccc(Br)c1", "bond_dissociation_enthalpy_ev": 4.228}
{"bond": "C-H", "radicals_formed": "[CH2]C(=O)NCCc1cccc(Br)c1 + [H]", "bond_dissociation_enthalpy_ev": 4.270}
{"bond": "C-C", "radicals_formed": "[CH2]CNC(C)=O + Brc1c[c]ccc1", "bond_dissociation_enthalpy_ev": 4.556}
{"bond": "N-H", "radicals_formed": "CC(=O)[N]CCc1cccc(Br)c1 + [H]", "bond_dissociation_enthalpy_ev": 4.674}
{"bond": "C-H", "radicals_formed": "CC(=O)NCCc1c[c]cc(Br)c1 + [H]", "bond_dissociation_enthalpy_ev": 4.886}
{"bond": "C-H", "radicals_formed": "CC(=O)NCCc1[c]ccc(Br)c1 + [H]", "bond_dissociation_enthalpy_ev": 4.907}
{"bond": "C-H", "radicals_formed": "CC(=O)NCCc1[c]c(Br)ccc1 + [H]", "bond_dissociation_enthalpy_ev": 4.937}
{"bond": "C-H", "radicals_formed": "CC(=O)NCCc1cc[c]c(Br)c1 + [H]", "bond_dissociation_enthalpy_ev": 4.958}

### COCCC(O)(NC(C)=O)OC

{"bond": "C-O", "radicals_formed": "[CH3] + COC(O)(CC[O])NC(C)=O", "bond_dissociation_enthalpy_ev": 3.685}
{"bond": "C-O", "radicals_formed": "COCCC([O])(O)NC(C)=O + [CH3]", "bond_dissociation_enthalpy_ev": 3.734}
{"bond": "C-O", "radicals_formed": "COCC[C](O)NC(C)=O + C[O]", "bond_dissociation_enthalpy_ev": 3.735}
{"bond": "C-O", "radicals_formed": "C[O] + [CH2]CC(O)(NC(C)=O)OC", "bond_dissociation_enthalpy_ev": 3.820}
{"bond": "C-C", "radicals_formed": "COCCC(O)(N[C]=O)OC + [CH3]", "bond_dissociation_enthalpy_ev": 3.897}
{"bond": "C-C", "radicals_formed": "[CH2]COC + CO[C](O)NC(C)=O", "bond_dissociation_enthalpy_ev": 3.938}
{"bond": "C-C", "radicals_formed": "[CH2]OC + [CH2]C(O)(NC(C)=O)OC", "bond_dissociation_enthalpy_ev": 3.984}
{"bond": "C-H", "radicals_formed": "[CH2]OCCC(O)(NC(C)=O)OC + [H]", "bond_dissociation_enthalpy_ev": 4.157}
{"bond": "C-H", "radicals_formed": "[CH2]OC(O)(CCOC)NC(C)=O + [H]", "bond_dissociation_enthalpy_ev": 4.159}
{"bond": "C-H", "radicals_formed": "CO[CH]CC(O)(NC(C)=O)OC + [H]", "bond_dissociation_enthalpy_ev": 4.183}
{"bond": "C-N", "radicals_formed": "COCC[C](O)OC + CC([NH])=O", "bond_dissociation_enthalpy_ev": 4.268}
{"bond": "C-N", "radicals_formed": "COCCC([NH])(O)OC + C[C]=O", "bond_dissociation_enthalpy_ev": 4.372}
{"bond": "C-H", "radicals_formed": "[CH2]C(=O)NC(O)(CCOC)OC + [H]", "bond_dissociation_enthalpy_ev": 4.412}
{"bond": "C-H", "radicals_formed": "COC[CH]C(O)(NC(C)=O)OC + [H]", "bond_dissociation_enthalpy_ev": 4.434}
{"bond": "C-O", "radicals_formed": "COCC[C](NC(C)=O)OC + [OH]", "bond_dissociation_enthalpy_ev": 4.487}
{"bond": "N-H", "radicals_formed": "COCCC(O)([N]C(C)=O)OC + [H]", "bond_dissociation_enthalpy_ev": 4.901}
{"bond": "O-H", "radicals_formed": "COCCC([O])(NC(C)=O)OC + [H]", "bond_dissociation_enthalpy_ev": 4.929}

### CC(=O)NCC=NCC=O

{"bond": "C-N", "radicals_formed": "CC(=O)NCC=[N] + [CH2]C=O", "bond_dissociation_enthalpy_ev": 2.995}
{"bond": "C-C", "radicals_formed": "[CH2]N=CCNC(C)=O + [CH]=O", "bond_dissociation_enthalpy_ev": 3.067}
{"bond": "C-H", "radicals_formed": "CC(=O)N[CH]C=NCC=O + [H]", "bond_dissociation_enthalpy_ev": 3.422}
{"bond": "C-H", "radicals_formed": "CC(=O)NCC=N[CH]C=O + [H]", "bond_dissociation_enthalpy_ev": 3.561}
{"bond": "C-N", "radicals_formed": "CC([NH])=O + [CH2]C=NCC=O", "bond_dissociation_enthalpy_ev": 3.712}
{"bond": "C-C", "radicals_formed": "[CH2]NC(C)=O + [CH]=NCC=O", "bond_dissociation_enthalpy_ev": 3.726}
{"bond": "C-C", "radicals_formed": "[CH3] + O=[C]NCC=NCC=O", "bond_dissociation_enthalpy_ev": 3.861}
{"bond": "C-H", "radicals_formed": "CC(=O)NCC=NC[C]=O + [H]", "bond_dissociation_enthalpy_ev": 3.893}
{"bond": "C-N", "radicals_formed": "C[C]=O + [NH]CC=NCC=O", "bond_dissociation_enthalpy_ev": 4.236}
{"bond": "C-H", "radicals_formed": "[CH2]C(=O)NCC=NCC=O + [H]", "bond_dissociation_enthalpy_ev": 4.297}
{"bond": "C-H", "radicals_formed": "CC(=O)NC[C]=NCC=O + [H]", "bond_dissociation_enthalpy_ev": 4.320}
{"bond": "N-H", "radicals_formed": "CC(=O)[N]CC=NCC=O + [H]", "bond_dissociation_enthalpy_ev": 4.804}